Bonds broken and formed (calculated, gas phase, 298.15 K, bond dissociation enthalpies in kcal/mol, ±0.5 kcal/mol)

CC(C)C1CC1C + C (methane) → CC (ethane) + CCC1CC1C: ΔH 4.8 kcal/mol
  broken: C-C in CC(C)C1CC1C 86.7, C-H in C (methane) 104.7
  formed: C-C in CC (ethane) 90.0, C-H in CCC1CC1C 96.6